## Vibrations of O[C@@H](/C=C\OC(F)(F)F)C1CC1, C7H9F3O2, computed (gas phase, harmonic)

Harmonic vibrations (cm^-1): 5, 27, 65, 86, 119, 179, 205, 264, 278, 320, 416, 432, 470, 479, 532, 590, 625, 639, 731, 747, 785, 840, 875, 900, 930, 953, 958, 1041, 1053, 1077, 1087, 1113, 1138, 1184, 1202, 1210, 1220, 1242, 1277, 1291, 1319, 1325, 1379, 1429, 1462, 1475, 1518, 1740, 3011, 3140, 3152, 3167, 3204, 3231, 3234, 3246, 3826
Zero-point energy: 4.305 eV
Entropy at 298.15 K (vibrations below 60 cm^-1 counted as 60): 456.9 J/(mol K)
Rotational constants (GHz): 1.654, 0.476, 0.417